**Computed reaction energies (isolated molecules, 298.15 K, ±3 kJ/mol)**

reaction: type | reaction enthalpy (kJ/mol) | ΔG (kJ/mol)
- CC(=O)Nc1ccccc1C(C)=O + methane, C = CC(=O)Nc1ccccc1C + acetaldehyde, CC=O: exchange of groups with methane | 58.1 | 46.0
- CC(=O)Nc1ccccc1C(C)=O + hydrogen cyanide, C#N = CC(=O)Nc1ccccc1C(C)(O)C#N: addition of hydrogen cyanide to the carbonyl group | -21.9 | 28.7
- CC(=O)Nc1ccccc1C(F)(F)F + methane, C = CC(=O)Nc1ccccc1C + fluoroform, FC(F)F: exchange of groups with methane | 8.9 | 0.6
- CC(=O)Nc1ccccc1C(F)(F)F + methane, C = ethane, CC + O=CNc1ccccc1C(F)(F)F: exchange of groups with methane | 31.7 | 30.3
- CC(=O)Nc1ccccc1C1CC1 + chlorine, ClCl = CC(=O)Nc1ccc(Cl)cc1C1CC1 + hydrogen chloride, Cl: chlorination of the aromatic ring | -123.2 | -121.4
- CC(=O)Nc1ccccc1C1CC1 + nitric acid, O[N+](=O)[O-] = CC(=O)Nc1cc([N+](=O)[O-])ccc1C1CC1 + water, O: nitration of the aromatic ring with nitric acid | -127.0 | -121.3
- CC(=O)Nc1ccccc1CN + methane, C = CC(=O)Nc1ccccc1C + methylamine, CN: exchange of groups with methane | 32.9 | 22.5
- CC(=O)Nc1ccccc1CN + chlorine, ClCl = CC(=O)Nc1ccc(Cl)cc1CN + hydrogen chloride, Cl: chlorination of the aromatic ring | -123.0 | -120.9
- CC(=O)Nc1ccccc1Cc1ccccc1 + chlorine, ClCl = CC(=O)Nc1ccc(Cl)cc1Cc1ccccc1 + hydrogen chloride, Cl: chlorination of the aromatic ring | -123.0 | -120.3
- CC(=O)Nc1ccccc1Cc1ccccc1 + nitric acid, O[N+](=O)[O-] = CC(=O)Nc1cccc([N+](=O)[O-])c1Cc1ccccc1 + water, O: nitration of the aromatic ring with nitric acid | -116.4 | -109.0
- CC(=O)Nc1ccccc1F + nitric acid, O[N+](=O)[O-] = CC(=O)Nc1c(F)cccc1[N+](=O)[O-] + water, O: nitration of the aromatic ring with nitric acid | -102.2 | -94.5
- CC(=O)Nc1ccccc1F + nitric acid, O[N+](=O)[O-] = CC(=O)Nc1ccc([N+](=O)[O-])cc1F + water, O: nitration of the aromatic ring with nitric acid | -125.3 | -119.4